Conformers (computed, gas phase, atoms numbered as in the SMILES, hydrogens last, from a machine-learned potential, ±0.4 kJ/mol)

**COCCCCN(C)C**

conformer: shape, energy above the lowest (kJ/mol)
1: C1-O2-C3-C4 -180°; O2-C3-C4-C5 56°; C3-C4-C5-C6 54°; C4-C5-C6-N7 52°; C5-C6-N7-C8 -172°, 0.0
2: C1-O2-C3-C4 -179°; O2-C3-C4-C5 62°; C3-C4-C5-C6 -179°; C4-C5-C6-N7 -58°; C5-C6-N7-C8 170°, 1.4
3: C1-O2-C3-C4 -180°; O2-C3-C4-C5 63°; C3-C4-C5-C6 180°; C4-C5-C6-N7 55°; C5-C6-N7-C8 -174°, 1.5
4: C1-O2-C3-C4 178°; O2-C3-C4-C5 -60°; C3-C4-C5-C6 -79°; C4-C5-C6-N7 61°; C5-C6-N7-C8 65°, 2.1

**CO[C@H]1CCC[C@H]1Cl**

1: C1-O2-C3-C4 178°, 0.0
2: C1-O2-C3-C4 84°, 4.8
3: C1-O2-C3-C4 67°, 5.0
4: C1-O2-C3-C4 -26°, 15.3
5: C1-O2-C3-C4 -59°, 18.7

19
CO[C@H]1CCC[C@H]1Cl conformer 1, 0.0 kJ/mol
C -0.587 1.294 -2.300
O -0.520 -0.004 -1.751
C -0.490 -0.000 -0.353
C -0.468 -1.430 0.179
C 0.225 -1.352 1.556
C 0.634 0.124 1.731
C 0.718 0.668 0.315
Cl 2.236 0.135 -0.474
H -0.728 1.181 -3.371
H 0.336 1.851 -2.121
H -1.430 1.853 -1.883
H -1.370 0.538 0.031
H 0.109 -2.033 -0.520
H -1.471 -1.846 0.229
H 1.105 -1.989 1.573
H -0.426 -1.676 2.365
H -0.148 0.678 2.254
H 1.562 0.257 2.280
H 0.714 1.752 0.259

19
CO[C@H]1CCC[C@H]1Cl conformer 2, 4.8 kJ/mol
C 0.268 -2.173 1.252
O 0.323 -0.771 1.124
C 0.664 -0.357 -0.181
C -0.564 -0.317 -1.091
C -1.311 0.978 -0.689
C -0.305 1.809 0.136
C 1.027 1.119 -0.127
Cl 2.289 1.515 1.059
H -0.002 -2.388 2.282
H -0.480 -2.616 0.590
H 1.241 -2.622 1.033
H 1.481 -0.972 -0.570
H -0.241 -0.273 -2.132
H -1.173 -1.211 -0.977
H -2.195 0.752 -0.097
H -1.644 1.518 -1.573
H -0.279 2.859 -0.143
H -0.525 1.742 1.199
H 1.426 1.407 -1.098

19
CO[C@H]1CCC[C@H]1Cl conformer 3, 5.0 kJ/mol
C 1.904 1.552 -1.161
O 1.004 1.528 -0.076
C 0.029 0.533 -0.214
C 0.528 -0.916 -0.139
C -0.684 -1.725 0.377
C -1.778 -0.686 0.699
C -1.021 0.618 0.883
Cl -0.242 0.648 2.497
H 1.374 1.696 -2.108
H 2.577 2.388 -0.997
H 2.487 0.630 -1.221
H -0.511 0.682 -1.162
H 1.355 -0.954 0.568
H 0.887 -1.274 -1.101
H -0.413 -2.282 1.270
H -1.037 -2.445 -0.359
H -2.454 -0.566 -0.150
H -2.376 -0.941 1.570
H -1.630 1.514 0.825

19
CO[C@H]1CCC[C@H]1Cl conformer 4, 15.3 kJ/mol
C -2.015 -1.571 -0.364
O -1.945 -0.198 -0.022
C -0.684 0.339 0.288
C 0.408 -0.585 0.829
C 1.708 0.235 0.670
C 1.340 1.464 -0.194
C 0.012 1.105 -0.836
Cl 0.281 0.058 -2.274
H -3.056 -1.756 -0.613
H -1.737 -2.206 0.479
H -1.394 -1.816 -1.224
H -0.885 1.105 1.046
H 0.463 -1.491 0.230
H 0.213 -0.876 1.859
H 2.474 -0.361 0.181
H 2.107 0.547 1.633
H 1.180 2.341 0.437
H 2.099 1.718 -0.929
H -0.567 1.949 -1.194